Proton affinities, computed (isolated molecules, 298.15 K, ±2 kJ/mol)

CC(C)(C)c1cccc(CCC#N)c1:

| ion formed | atom | proton affinity (kJ/mol) |
| --- | --- | --- |
| CC(C)(C)c1cccc(CCC#[NH+])c1 | N | 815 |

CC(C)(C)c1cccc(CCC(N)=O)c1:

| ion formed | atom | proton affinity (kJ/mol) |
| --- | --- | --- |
| CC(C)(C)c1cccc(CCC(N)=[OH+])c1 | O | 913 |